## Vibrations (calculated, gas phase, harmonic)

### CC(=O)N1C[C@H](C(N)=O)CC1=O, C7H10N2O3

Frequencies (harmonic, cm-1): 24, 55, 90, 100, 149, 189, 193, 215, 256, 283, 328, 392, 413, 532, 574, 599, 606, 618, 632, 655, 751, 773, 869, 918, 982, 999, 1019, 1058, 1069, 1103, 1114, 1172, 1195, 1243, 1262, 1284, 1316, 1330, 1341, 1401, 1418, 1444, 1460, 1472, 1481, 1530, 1630, 1759, 1772, 1804, 3057, 3064, 3069, 3069, 3140, 3146, 3146, 3178, 3609, 3752
Zero-point energy: 110.2 kcal/mol
Entropy at 298.15 K (vibrations below 60 cm^-1 counted as 60): 454.1 J/(mol K)
Rotational constants (GHz): 1.884, 0.565, 0.474

### CC[C@H](CC=O)C(F)(F)F, C6H9F3O

Frequencies (harmonic, cm-1): 64, 72, 99, 134, 158, 204, 239, 266, 302, 353, 398, 454, 553, 576, 635, 712, 726, 792, 882, 909, 932, 1026, 1034, 1077, 1142, 1155, 1170, 1219, 1250, 1294, 1307, 1341, 1358, 1397, 1420, 1423, 1432, 1460, 1501, 1510, 1518, 1786, 2941, 3037, 3044, 3046, 3072, 3079, 3097, 3120, 3132
Zero-point energy: 92.7 kcal/mol
Entropy at 298.15 K (vibrations below 60 cm^-1 counted as 60): 424.2 J/(mol K)
Rotational constants (GHz): 1.848, 0.940, 0.763

### Brc1cc(-c2ccco2)[nH]n1, C7H5BrN2O

Frequencies (harmonic, cm-1): 44, 84, 94, 209, 232, 297, 355, 457, 493, 535, 601, 652, 671, 703, 747, 797, 821, 884, 899, 904, 968, 996, 1032, 1079, 1103, 1166, 1182, 1210, 1257, 1304, 1384, 1416, 1424, 1478, 1534, 1583, 1678, 3263, 3274, 3283, 3297, 3677
Zero-point energy: 70.1 kcal/mol
Entropy at 298.15 K (vibrations below 60 cm^-1 counted as 60): 405.2 J/(mol K)
Rotational constants (GHz): 3.803, 0.304, 0.281

### CCCC(=O)/C=C/CC(F)(F)F, C8H11F3O

Frequencies (harmonic, cm-1): 29, 36, 56, 73, 122, 140, 159, 205, 244, 273, 295, 359, 370, 424, 511, 539, 543, 575, 638, 666, 746, 798, 840, 869, 900, 928, 946, 1011, 1068, 1088, 1098, 1116, 1147, 1187, 1225, 1252, 1274, 1293, 1309, 1328, 1333, 1382, 1402, 1408, 1419, 1463, 1475, 1490, 1507, 1518, 1701, 1739, 3026, 3040, 3052, 3066, 3068, 3095, 3116, 3130, 3131, 3169, 3180
Zero-point energy: 113.8 kcal/mol
Entropy at 298.15 K (vibrations below 60 cm^-1 counted as 60): 477.0 J/(mol K)
Rotational constants (GHz): 2.035, 0.330, 0.314

### CCCC(=O)/C=C\CC(F)(F)F, C8H11F3O

Frequencies (harmonic, cm-1): 8, 41, 58, 85, 106, 132, 167, 205, 252, 304, 324, 362, 382, 406, 508, 534, 561, 570, 648, 695, 706, 796, 856, 891, 907, 917, 927, 1005, 1054, 1073, 1077, 1100, 1127, 1161, 1190, 1248, 1259, 1289, 1299, 1307, 1378, 1392, 1400, 1418, 1443, 1455, 1464, 1490, 1507, 1518, 1674, 1747, 3018, 3039, 3050, 3060, 3086, 3094, 3115, 3130, 3130, 3166, 3186
Zero-point energy: 113.6 kcal/mol
Entropy at 298.15 K (vibrations below 60 cm^-1 counted as 60): 474.7 J/(mol K)
Rotational constants (GHz): 2.395, 0.328, 0.313